Vibrations of COCBCC=O, C4H9BO2, calculated (isolated molecules, harmonic)

Vibrational wavenumbers, cm⁻¹: 44, 64, 90, 135, 175, 233, 256, 361, 497, 552, 592, 766, 797, 875, 900, 1014, 1029, 1053, 1152, 1161, 1186, 1226, 1239, 1244, 1258, 1375, 1414, 1437, 1445, 1484, 1500, 1516, 1764, 2627, 2932, 2959, 2994, 2997, 3010, 3055, 3134, 3140
Zero-point energy: 3.514 eV
Entropy at 298.15 K (vibrations below 60 cm^-1 counted as 60): 390.2 J/(mol K)
Rotational constants (GHz): 4.767, 1.389, 1.176